Conformers (calculated, isolated molecules, atoms numbered as in the SMILES, hydrogens last, from a machine-learned potential, ±0.1 kcal/mol)

C=C[C@H](N=C=O)C(C)=O:

{"conformer": "1", "shape": "C1-C2-C3-N4 -126°; C2-C3-N4-C5 -97°; C2-C3-C7-C8 -76°", "delta_e_kcal_per_mol": 0.00}
{"conformer": "2", "shape": "C1-C2-C3-N4 3°; C2-C3-N4-C5 67°; C2-C3-C7-C8 98°", "delta_e_kcal_per_mol": 0.90}
{"conformer": "3", "shape": "C1-C2-C3-N4 112°; C2-C3-N4-C5 -92°; C2-C3-C7-C8 -79°", "delta_e_kcal_per_mol": 1.26}
{"conformer": "4", "shape": "C1-C2-C3-N4 -129°; C2-C3-N4-C5 51°; C2-C3-C7-C8 89°", "delta_e_kcal_per_mol": 2.24}

16
C=C[C@H](N=C=O)C(C)=O conformer 1, 0.00 kcal/mol
C 1.865 -0.261 -1.422
C 1.312 0.192 -0.300
C -0.117 0.658 -0.198
N -0.182 1.986 0.340
C -0.381 2.373 1.474
O -0.536 2.935 2.483
C -0.902 -0.341 0.665
C -1.272 -1.641 0.010
O -1.189 -0.067 1.805
H 1.306 -0.300 -2.348
H 2.892 -0.594 -1.445
H 1.881 0.244 0.621
H -0.554 0.665 -1.198
H -0.436 -2.041 -0.560
H -1.598 -2.352 0.762
H -2.090 -1.456 -0.688

16
C=C[C@H](N=C=O)C(C)=O conformer 2, 0.90 kcal/mol
C 1.679 -0.980 1.007
C 0.718 -0.100 1.274
C -0.603 -0.008 0.556
N -0.789 -1.030 -0.443
C -0.925 -2.227 -0.397
O -1.066 -3.383 -0.495
C -0.674 1.387 -0.079
C -0.312 1.515 -1.529
O -0.968 2.325 0.624
H 1.573 -1.728 0.233
H 2.601 -0.970 1.567
H 0.848 0.649 2.045
H -1.411 -0.045 1.288
H -0.273 2.566 -1.797
H 0.649 1.035 -1.713
H -1.048 0.995 -2.140

16
C=C[C@H](N=C=O)C(C)=O conformer 3, 1.26 kcal/mol
C 1.025 1.584 0.709
C 1.384 0.323 0.477
C 0.498 -0.730 -0.147
N 1.001 -1.086 -1.448
C 0.722 -0.627 -2.538
O 0.596 -0.307 -3.651
C -0.958 -0.270 -0.201
C -1.737 -0.374 1.080
O -1.435 0.140 -1.231
H 0.035 1.955 0.477
H 1.727 2.288 1.130
H 2.392 -0.005 0.697
H 0.541 -1.628 0.474
H -1.125 -0.096 1.936
H -2.624 0.248 1.024
H -2.040 -1.414 1.212

16
C=C[C@H](N=C=O)C(C)=O conformer 4, 2.24 kcal/mol
C 1.966 -0.921 -1.213
C 1.044 -0.690 -0.281
C 0.133 0.503 -0.310
N 0.157 1.214 0.958
C 1.068 1.637 1.628
O 1.852 2.093 2.363
C -1.297 0.045 -0.619
C -2.172 -0.344 0.537
O -1.653 -0.017 -1.772
H 2.599 -1.794 -1.167
H 2.104 -0.244 -2.044
H 0.912 -1.371 0.552
H 0.424 1.172 -1.119
H -3.069 -0.826 0.164
H -1.635 -1.005 1.217
H -2.434 0.547 1.107

ClCC/C=C/Br:

{"conformer": "1", "shape": "Cl1-C2-C3-C4 -178°; C2-C3-C4-C5 -116°", "delta_e_kcal_per_mol": 0.00}
{"conformer": "2", "shape": "Cl1-C2-C3-C4 -65°; C2-C3-C4-C5 -118°", "delta_e_kcal_per_mol": 0.03}
{"conformer": "3", "shape": "Cl1-C2-C3-C4 67°; C2-C3-C4-C5 -117°", "delta_e_kcal_per_mol": 0.19}
{"conformer": "4", "shape": "Cl1-C2-C3-C4 -180°; C2-C3-C4-C5 0°", "delta_e_kcal_per_mol": 0.79}
{"conformer": "5", "shape": "Cl1-C2-C3-C4 70°; C2-C3-C4-C5 -1°", "delta_e_kcal_per_mol": 0.94}

12
ClCC/C=C/Br conformer 1, 0.00 kcal/mol
Cl 0.336 -1.880 -2.506
C -0.303 -1.232 -0.971
C 0.626 -0.171 -0.407
C 0.109 0.333 0.907
C -0.276 1.591 1.084
Br -0.941 2.236 2.722
H -1.287 -0.823 -1.183
H -0.405 -2.074 -0.292
H 1.618 -0.606 -0.277
H 0.717 0.648 -1.119
H 0.040 -0.369 1.730
H -0.234 2.346 0.313

12
ClCC/C=C/Br conformer 2, 0.03 kcal/mol
Cl 1.310 -1.899 1.419
C -0.212 -1.541 0.552
C 0.014 -0.549 -0.576
C 0.443 0.801 -0.089
C -0.285 1.889 -0.305
Br 0.220 3.596 0.310
H -0.580 -2.489 0.173
H -0.906 -1.149 1.290
H -0.920 -0.460 -1.135
H 0.765 -0.957 -1.255
H 1.371 0.867 0.464
H -1.219 1.892 -0.847

12
ClCC/C=C/Br conformer 3, 0.19 kcal/mol
Cl 2.109 -0.259 1.169
C 0.679 0.803 1.285
C -0.099 0.827 -0.020
C -0.735 -0.490 -0.337
C -0.412 -1.199 -1.411
Br -1.197 -2.864 -1.802
H 0.074 0.424 2.103
H 1.047 1.793 1.540
H -0.875 1.591 0.083
H 0.561 1.136 -0.830
H -1.473 -0.874 0.358
H 0.322 -0.889 -2.138

12
ClCC/C=C/Br conformer 4, 0.79 kcal/mol
Cl -0.036 -3.039 0.357
C 0.165 -1.276 0.544
C -0.360 -0.554 -0.677
C -0.225 0.939 -0.614
C 0.305 1.610 0.403
Br 0.437 3.490 0.401
H -0.376 -0.995 1.443
H 1.227 -1.098 0.693
H -1.411 -0.811 -0.821
H 0.164 -0.921 -1.562
H -0.593 1.492 -1.469
H 0.701 1.164 1.302

ClCC/C=C\Br:

{"conformer": "1", "shape": "Cl1-C2-C3-C4 -63°; C2-C3-C4-C5 -107°", "delta_e_kcal_per_mol": 0.00}
{"conformer": "2", "shape": "Cl1-C2-C3-C4 178°; C2-C3-C4-C5 90°", "delta_e_kcal_per_mol": 0.16}
{"conformer": "3", "shape": "Cl1-C2-C3-C4 65°; C2-C3-C4-C5 -120°", "delta_e_kcal_per_mol": 0.70}
{"conformer": "4", "shape": "Cl1-C2-C3-C4 180°; C2-C3-C4-C5 0°", "delta_e_kcal_per_mol": 3.62}

12
ClCC/C=C\Br conformer 1, 0.00 kcal/mol
Cl -1.988 0.251 1.795
C -0.314 0.723 1.376
C -0.107 0.770 -0.128
C -0.279 -0.567 -0.771
C 0.682 -1.339 -1.266
Br 2.514 -0.878 -1.272
H 0.341 -0.009 1.840
H -0.148 1.697 1.826
H 0.900 1.146 -0.312
H -0.815 1.479 -0.559
H -1.284 -0.968 -0.820
H 0.500 -2.305 -1.708

12
ClCC/C=C\Br conformer 2, 0.16 kcal/mol
Cl -0.639 2.571 1.515
C 0.227 1.125 0.926
C -0.394 0.613 -0.364
C 0.374 -0.570 -0.867
C 0.138 -1.841 -0.557
Br -1.262 -2.385 0.582
H 0.167 0.376 1.709
H 1.264 1.416 0.784
H -0.385 1.410 -1.107
H -1.431 0.341 -0.175
H 1.220 -0.388 -1.519
H 0.722 -2.668 -0.927

12
ClCC/C=C\Br conformer 3, 0.70 kcal/mol
Cl -1.470 -1.395 1.288
C 0.113 -0.604 1.523
C 0.731 -0.201 0.196
C -0.069 0.842 -0.512
C -0.627 0.749 -1.714
Br -0.515 -0.774 -2.818
H 0.744 -1.316 2.046
H -0.061 0.257 2.163
H 0.854 -1.080 -0.434
H 1.727 0.196 0.411
H -0.227 1.780 0.012
H -1.199 1.545 -2.162

12
ClCC/C=C\Br conformer 4, 3.62 kcal/mol
Cl -2.868 0.321 -0.986
C -1.103 0.485 -0.733
C -0.673 -0.492 0.342
C 0.778 -0.542 0.720
C 1.859 0.113 0.307
Br 1.962 1.457 -1.015
H -0.924 1.517 -0.455
H -0.633 0.285 -1.689
H -0.971 -1.497 0.034
H -1.247 -0.284 1.248
H 0.992 -1.270 1.496
H 2.829 -0.091 0.730

C=CO[C@H](/C=C/C(=O)OC)C(N)=O:

{"conformer": "1", "shape": "C1-C2-O3-C4 9°; C2-O3-C4-C5 -85°; O3-C4-C5-C6 -1°; C5-C6-C7-O8 -4°; C6-C7-O9-C10 -180°", "delta_e_kcal_per_mol": 0.00}
{"conformer": "2", "shape": "C1-C2-O3-C4 -7°; C2-O3-C4-C5 -163°; O3-C4-C5-C6 1°; C5-C6-C7-O8 177°; C6-C7-O9-C10 180°", "delta_e_kcal_per_mol": 0.00}
{"conformer": "3", "shape": "C1-C2-O3-C4 7°; C2-O3-C4-C5 -84°; O3-C4-C5-C6 -1°; C5-C6-C7-O8 177°; C6-C7-O9-C10 179°", "delta_e_kcal_per_mol": 0.26}
{"conformer": "4", "shape": "C1-C2-O3-C4 -6°; C2-O3-C4-C5 -162°; O3-C4-C5-C6 -147°; C5-C6-C7-O8 1°; C6-C7-O9-C10 180°", "delta_e_kcal_per_mol": 0.52}
{"conformer": "5", "shape": "C1-C2-O3-C4 1°; C2-O3-C4-C5 -73°; O3-C4-C5-C6 163°; C5-C6-C7-O8 0°; C6-C7-O9-C10 180°", "delta_e_kcal_per_mol": 0.71}